# Reaction enthalpies from bond strengths (calculated, isolated molecules, 298.15 K, bond dissociation enthalpies in kJ/mol, machine-learned potential, ±2 kJ/mol)

CS(=O)(=O)c1nc(C(F)(F)F)co1 + ammonia, N → NC(F)(F)F + CS(=O)(=O)c1ncco1
Broken: C-C in CS(=O)(=O)c1nc(C(F)(F)F)co1 479.0, N-H in ammonia, N 448.6
Formed: C-N in NC(F)(F)F 436.3, C-H in CS(=O)(=O)c1ncco1 501.8
ΔH = 927.6 - 938.1 = -10.5 kJ/mol

CC(=O)OCSCBr + methane, C → COCSCBr + acetaldehyde, CC=O
Broken: O-C in CC(=O)OCSCBr 410.4, C-H in methane, C 438.0
Formed: O-C in COCSCBr 352.0, C-H in acetaldehyde, CC=O 372.9
ΔH = 848.4 - 724.9 = 123.5 kJ/mol